Calculated tautomers (isolated molecules, 298.15 K, ±1.7 kJ/mol)

tautomer A: tautomer B; ΔH (A to B) (kJ/mol); ΔG (A to B) (kJ/mol)
CC=CC=O: CC=C=CO; 110; 108
BCOC(=C)O: BCOC(C)=O; -107; -111
O=C(C=CO)NCCO: O=CCC(=O)NCCO; 4; 4
O=CCC(O)=NCCO: O=CCC(=O)NCCO; -60; -59
OC=CC(O)=NCCO: O=CCC(=O)NCCO; -65; -67
O=CC=C(O)NCCO: O=CCC(=O)NCCO; -17; -18